## Calculated deprotonation enthalpies (gas phase, 298.15 K, ±0.5 kcal/mol)

### C#CCCN(C)C=O

ion formed: atom | deprotonation enthalpy (kcal/mol)
[C-]#CCCN(C)C=O: C | 372.7

### C=C(C)CN(C=O)CN

C=C(C)CN(C=O)C[NH-]: N | 377.2